**Conformers, calculated (gas phase, atoms numbered as in the SMILES, hydrogens last, from a machine-learned potential, ±0.1 kcal/mol)**

O=S(=O)(c1ccon1)[C@@]12CCCC[C@H]1CCNC2:

| conformer | shape | relative energy (kcal/mol) |
| --- | --- | --- |
| 1 | O1-S2-C4-C5 133°; O1-S2-C9-C10 162°; S2 on C9 axial; C18 on C9 equatorial; C15 on C14 equatorial; S2 on C9 axial; C10 on C9 equatorial; C13 on C14 equatorial; hydrogen bond N17-H···O1 2.17 Å | 0.00 |
| 2 | O1-S2-C4-C5 139°; O1-S2-C9-C10 -77°; S2 on C9 axial; C18 on C9 equatorial; C15 on C14 equatorial; S2 on C9 axial; C10 on C9 equatorial; C13 on C14 equatorial | 2.47 |
| 3 | O1-S2-C4-C5 -9°; O1-S2-C9-C10 -54°; S2 on C9 axial; C18 on C9 equatorial; C15 on C14 equatorial; S2 on C9 axial; C10 on C9 equatorial; C13 on C14 equatorial; hydrogen bond N17-H···N8 2.18 Å | 3.25 |
| 4 | O1-S2-C4-C5 141°; O1-S2-C9-C10 28°; S2 on C9 axial; C18 on C9 equatorial; C15 on C14 equatorial; S2 on C9 axial; C10 on C9 equatorial; C13 on C14 equatorial; hydrogen bond N17-H···O3 2.13 Å | 3.33 |
| 5 | O1-S2-C4-C5 -15°; O1-S2-C9-C10 26°; S2 on C9 axial; C18 on C9 equatorial; C15 on C14 equatorial; S2 on C9 axial; C10 on C9 equatorial; C13 on C14 equatorial; hydrogen bond N17-H···O3 2.12 Å | 3.40 |

O=C1OC[C@@H](c2ccccc2)[C@@H]1[N+](=O)[O-]:

| conformer | shape | relative energy (kcal/mol) |
| --- | --- | --- |
| 1 | C4-C5-C6-C7 56°; C5-C12-N13-O14 -43° | 0.00 |
| 2 | C4-C5-C6-C7 -144°; C5-C12-N13-O14 127° | 0.40 |